Computed conformers (gas phase, atoms numbered as in the SMILES, hydrogens last, from a machine-learned potential, ±0.004 eV)

FC(F)(F)O[C@H]1CC[C@H]2CCN[C@@H]2C1:

conformer: shape | ΔE (eV)
1: F1-C2-O5-C6 -62°; C2-O5-C6-C7 134°; O5 on C6 axial; C10 on C9 equatorial; N12 on C13 equatorial | 0.000
2: F1-C2-O5-C6 -161°; C2-O5-C6-C7 172°; O5 on C6 axial; C10 on C9 equatorial; N12 on C13 equatorial | 0.027
3: F1-C2-O5-C6 40°; C2-O5-C6-C7 65°; O5 on C6 axial; C10 on C9 equatorial; N12 on C13 equatorial | 0.029
4: F1-C2-O5-C6 63°; C2-O5-C6-C7 102° | 0.244

FC(F)(F)O[C@H]1CC[C@@H]2CCN[C@H]2C1:

1: F1-C2-O5-C6 179°; C2-O5-C6-C7 128°; O5 on C6 equatorial; C10 on C9 equatorial; N12 on C13 equatorial | 0.000
2: F1-C2-O5-C6 42°; C2-O5-C6-C7 67°; O5 on C6 equatorial; C10 on C9 equatorial; N12 on C13 equatorial | 0.028
3: F1-C2-O5-C6 -75°; C2-O5-C6-C7 -88°; O5 on C6 equatorial; C10 on C9 equatorial; N12 on C13 equatorial | 0.111
4: F1-C2-O5-C6 -46°; C2-O5-C6-C7 -43°; O5 on C6 equatorial; C10 on C9 equatorial; N12 on C13 equatorial | 0.116
5: F1-C2-O5-C6 57°; C2-O5-C6-C7 137° | 0.217

FC(F)(F)O[C@H]1CC[C@@H]2CCN[C@@H]2C1:

1: F1-C2-O5-C6 -58°; C2-O5-C6-C7 101°; O5 on C6 equatorial; C10 on C9 equatorial; N12 on C13 axial | 0.000
2: F1-C2-O5-C6 -42°; C2-O5-C6-C7 172°; O5 on C6 equatorial; C10 on C9 equatorial; N12 on C13 axial | 0.039
3: F1-C2-O5-C6 57°; C2-O5-C6-C7 137° | 0.082
4: F1-C2-O5-C6 72°; C2-O5-C6-C7 165° | 0.091
5: F1-C2-O5-C6 -56°; C2-O5-C6-C7 90° | 0.095

FC(F)(F)O[C@H]1CC[C@@H]2NCN[C@H]21:

1: F1-C2-O5-C6 -57°; C2-O5-C6-C7 98° | 0.000
2: F1-C2-O5-C6 179°; C2-O5-C6-C7 136° | 0.016
3: F1-C2-O5-C6 -66°; C2-O5-C6-C7 139° | 0.054
4: F1-C2-O5-C6 54°; C2-O5-C6-C7 140° | 0.059
5: F1-C2-O5-C6 -57°; C2-O5-C6-C7 104° | 0.064

FC(F)(F)O[C@H]1CC[C@@H]2NCN[C@@H]21:

1: F1-C2-O5-C6 -178°; C2-O5-C6-C7 90° | 0.000
2: F1-C2-O5-C6 68°; C2-O5-C6-C7 167° | 0.014
3: F1-C2-O5-C6 58°; C2-O5-C6-C7 150° | 0.051
4: F1-C2-O5-C6 64°; C2-O5-C6-C7 101° | 0.056
5: F1-C2-O5-C6 72°; C2-O5-C6-C7 -37° | 0.113

FC(F)(F)O[C@H]1CC[C@H]2OCC[C@H](Br)[C@@H]2C1:

1: F1-C2-O5-C6 -178°; C2-O5-C6-C7 103°; O5 on C6 axial; O10 on C9 equatorial; C13 on C15 equatorial; C8 on C9 equatorial; Br14 on C13 axial; C16 on C15 equatorial | 0.000
2: F1-C2-O5-C6 57°; C2-O5-C6-C7 139°; O5 on C6 axial; O10 on C9 equatorial; C13 on C15 equatorial; C8 on C9 equatorial; Br14 on C13 axial; C16 on C15 equatorial | 0.000
3: F1-C2-O5-C6 80°; C2-O5-C6-C7 173°; O5 on C6 axial; O10 on C9 equatorial; C13 on C15 equatorial; C8 on C9 equatorial; Br14 on C13 axial; C16 on C15 equatorial | 0.020
4: F1-C2-O5-C6 -64°; C2-O5-C6-C7 136° | 0.300
5: F1-C2-O5-C6 -178°; C2-O5-C6-C7 -95°; O5 on C6 axial; O10 on C9 equatorial; C13 on C15 equatorial; C8 on C9 equatorial; Br14 on C13 axial; C16 on C15 equatorial | 0.301